# Tree of single atoms of C and F, C6F6, calculated

Start (Å):
F 0.05 0.06 0.01
C 0.00 1.23 -0.06
F -0.01 2.43 -0.03
C -0.02 3.64 -0.03
F -0.01 4.72 -0.13
C -0.05 6.06 0.03
F -2.58 2.61 -0.03
C -1.27 2.12 -0.03
F 1.28 2.13 -0.11
C 2.48 2.59 -0.07
F -1.87 4.80 -0.12
C 1.78 4.80 0.01

Relaxed: C2F3, C3F and CF2
Energy released: 54.6 eV, ±2%

Heated to 2200 K, 1.5 ps at each temperature: C5F4 and CF2